Binding of pairs of molecules (computed, isolated molecules, best geometry found, against the relaxed molecules far apart, ±0.004 eV)

{"pair": "NS(=O)(=O)CS with N-methylacetamide (CNC(C)=O)", "interaction_energy_ev": -0.522, "closest_contact": "H···O 1.78 Å"}
{"pair": "C/N=C/P(C)C with methanethiol (CS)", "interaction_energy_ev": -0.179, "closest_contact": "H···H 2.38 Å"}
{"pair": "NCCN=C=O with formaldehyde (C=O)", "interaction_energy_ev": -0.188, "closest_contact": "H···O 2.60 Å"}
{"pair": "bromide ([Br-]) with chloromethane (CCl)", "interaction_energy_ev": -0.421, "closest_contact": "Br···H 3.14 Å"}
{"pair": "NC[N+](=O)[O-] with pyrrole (c1cc[nH]c1)", "interaction_energy_ev": -0.431, "closest_contact": "H···C 2.52 Å"}
{"pair": "O=[N+]([O-])C1=CC1 with dimethylamine (CNC)", "interaction_energy_ev": -0.271, "closest_contact": "H···N 2.16 Å"}
{"pair": "dimethyl disulfide (CSSC) with cyclopentadiene (C1=CCC=C1)", "interaction_energy_ev": -0.170, "closest_contact": "H···H 2.53 Å"}
{"pair": "N#CC[P@@H]CCl with uracil (O=c1cc[nH]c(=O)[nH]1)", "interaction_energy_ev": -0.501, "closest_contact": "N···H 1.96 Å"}